**Geometry, calculated (gas phase, Å, at the energy minimum)**

COC(=O)[C@H]1CCC[C@@H](SC)C1, C9H16O2S:

28
COC(=O)[C@H]1CCC[C@@H](SC)C1 C9H16O2S
O -1.319 1.973 -1.972
H -1.800 -0.830 -2.199
H -0.142 -0.343 -2.475
S 2.649 -1.241 1.288
C -0.329 -2.185 -1.368
C -2.001 3.563 -0.019
H -1.570 -0.283 0.217
H 1.518 -1.072 3.407
H -0.280 -2.813 -2.258
C 1.037 -2.138 -0.692
H 0.313 -1.671 1.273
H -1.050 -2.653 -0.691
H 1.252 0.605 -0.520
C -0.813 -0.789 -1.738
H 1.365 -3.138 -0.408
H 1.959 0.539 2.785
H 1.777 -1.741 -1.393
C -1.288 1.507 -0.862
H 3.198 -0.522 3.464
C 2.279 -0.495 2.885
H -1.183 4.100 -0.492
H -2.233 3.991 0.949
H -2.870 3.595 -0.671
O -1.623 2.207 0.238
C -0.851 0.109 -0.508
C 1.000 -1.239 0.539
H 0.478 0.800 1.052
C 0.528 0.162 0.170

Rotational constants (GHz): 1.186, 0.471, 0.360

CC(=O)C[C@H](Br)CCCC(=O)O, C8H13BrO3:

25
CC(=O)C[C@H](Br)CCCC(=O)O C8H13BrO3
O 2.635 3.215 -1.364
C -0.099 -2.159 1.434
C 0.558 -3.511 1.501
H -0.769 2.190 0.508
H -1.965 -2.568 0.538
H 1.114 -3.608 2.428
H -0.201 -0.027 -1.512
H 3.447 3.225 -0.841
C -1.090 -1.958 0.302
C -0.698 1.826 -0.518
C -1.485 -0.507 0.124
H 0.515 0.171 0.094
C 0.351 2.631 -1.266
H -1.808 -0.086 1.072
H -0.680 -2.363 -0.626
H 1.237 -3.623 0.654
C 1.686 2.668 -0.575
H 0.504 2.249 -2.277
C -0.389 0.336 -0.497
H -1.664 1.990 -0.994
H 0.035 3.670 -1.382
O 1.917 2.286 0.542
Br -3.091 -0.456 -1.011
O 0.128 -1.289 2.244
H -0.188 -4.302 1.422

Rotational constants (GHz): 0.668, 0.378, 0.256

CC[Si](C)(C)Cc1cccc(P(C)C)c1NN, C13H25N2PSi:

42
CC[Si](C)(C)Cc1cccc(P(C)C)c1NN C13H25N2PSi
H 2.504 3.998 2.409
C -2.229 -2.220 1.347
H -2.233 -3.016 2.094
H 2.837 -3.070 0.386
H -2.315 -4.222 -1.203
H 0.984 -1.609 1.197
N 1.392 0.260 -0.874
H -2.025 -1.279 1.860
C 1.251 4.732 -0.246
H -0.609 -4.401 -1.607
C -1.039 0.169 -0.750
Si -0.945 -2.560 0.031
H 1.846 1.055 -2.674
C -1.305 -4.203 -0.790
H 1.928 -2.457 -0.988
C 0.749 -2.611 0.826
C -1.079 2.688 0.490
H -3.161 0.240 -0.547
H 1.687 -4.114 -0.440
H -2.000 -1.390 -1.825
H 1.046 4.708 -1.315
C -1.054 -1.225 -1.302
C -2.265 2.017 0.251
C 1.686 3.329 2.141
H -1.104 3.655 0.975
H 0.379 5.127 0.274
H 2.150 0.811 -0.486
C 0.161 0.874 -0.524
C 1.864 -3.092 -0.104
H -3.209 2.453 0.546
H 1.836 2.382 2.656
H 0.744 3.767 2.472
C 0.144 2.140 0.088
H -3.232 -2.156 0.923
H 0.690 -3.261 1.705
P 1.717 3.051 0.326
C -2.234 0.772 -0.371
H -0.257 -1.365 -2.031
N 1.543 0.160 -2.298
H 2.095 5.400 -0.074
H 2.281 -0.510 -2.472
H -1.222 -5.024 -0.076

Rotational constants (GHz): 0.641, 0.231, 0.206

CN(C)CNCC(N)=O, C5H13N3O:

22
CN(C)CNCC(N)=O C5H13N3O
H -0.425 -1.362 -3.371
H 1.654 0.617 -1.196
H -1.802 0.722 1.866
N -0.357 1.103 0.327
H -0.467 -2.318 -1.879
N -0.208 -0.216 -1.645
C -0.695 -0.170 -0.285
C 0.130 0.567 2.706
C -0.827 1.191 1.700
H 1.617 0.709 1.323
O -0.240 0.259 3.823
N 1.398 0.426 2.261
H -1.779 -0.337 -0.312
H 1.574 -0.265 -2.725
H -0.920 2.241 1.979
H 1.642 -1.163 -1.194
H -1.853 -1.305 -2.334
H 2.093 0.051 2.878
H -0.761 1.840 -0.236
C 1.245 -0.262 -1.687
C -0.766 -1.363 -2.338
H -0.256 -0.967 0.339

Rotational constants (GHz): 3.466, 0.762, 0.711

CCOC(=O)c1c(C(C)C)n[nH]c1[C@H](CC(F)F)c1nnn[nH]1, C13H18F2N6O2:

41
CCOC(=O)c1c(C(C)C)n[nH]c1[C@H](CC(F)F)c1nnn[nH]1 C13H18F2N6O2
O 0.603 1.176 1.672
N -3.231 1.999 2.541
H -3.155 -2.073 3.684
H -2.271 -2.093 -0.867
C -2.449 0.046 1.983
H -1.431 -3.183 1.423
C -1.480 -1.036 1.612
C 3.919 2.605 -0.274
N -3.756 -0.065 2.060
H 0.982 0.700 -4.866
H 4.490 1.725 -0.563
H -0.617 -0.952 2.272
N -1.503 -1.447 -0.855
H 3.110 1.719 1.531
C 2.774 2.225 0.628
F -1.276 -2.672 3.962
C 0.047 -0.263 -1.700
C 0.862 0.864 0.521
H 0.061 -0.744 -4.430
C 2.271 -0.505 -2.776
C 0.303 0.274 -4.129
O 1.936 1.318 -0.120
C -0.980 -0.824 0.210
H 4.582 3.293 0.247
H -3.055 -2.483 1.236
H -0.621 0.851 -4.132
H -1.183 1.705 2.286
F -2.881 -4.007 3.307
N -4.210 1.171 2.409
H 2.955 -0.080 -3.510
C -2.422 -2.733 3.226
N -0.907 -1.122 -2.023
C 0.044 -0.029 -0.292
C -2.115 -2.416 1.785
H 2.075 -1.542 -3.052
H 1.193 1.316 -2.480
C 0.962 0.287 -2.755
H 3.554 3.094 -1.176
H 2.176 3.085 0.924
H 2.758 -0.491 -1.803
N -2.113 1.305 2.281

Rotational constants (GHz): 0.353, 0.156, 0.142